**Reaction enthalpies from bond strengths (computed, isolated molecules, 298.15 K, bond dissociation enthalpies in kcal/mol, ±0.5 kcal/mol)**

COC(=O)CCC(C)F + O (water) → CO (methanol) + CC(F)CCC(=O)O; broken C-O in COC(=O)CCC(C)F 88.2, O-H in O (water) 118.6; formed C-O in CO (methanol) 91.8, O-H in CC(F)CCC(=O)O 110.2; ΔH 206.8 - 202.0 = 4.8 kcal/mol